Electron affinities of radicals, calculated (isolated molecules, 298.15 K, machine-learned potential, ±0.8 kcal/mol)

radical: anion; electron affinity (kcal/mol)
[CH2]C(=O)NC1CCCC(Cc2cccc(C#CSCCC)c2)CC1: [CH2-]C(=O)NC1CCCC(Cc2cccc(C#CSCCC)c2)CC1; 36.6
CCCSC#Cc1cccc(CC2CCCC([N]C(C)=O)CC2)c1: CCCSC#Cc1cccc(CC2CCCC([N-]C(C)=O)CC2)c1; 63.5
[C]#CCCC(C)OP(=O)(OC)OC: [C-]#CCCC(C)OP(=O)(OC)OC; 75.1